Electron affinities of radicals (calculated, gas phase, 298.15 K, ±0.6 kcal/mol)

radical: anion | electron affinity (kcal/mol)
COc1nc2ccc([N]C(C)=O)cc2[nH]1: COc1nc2ccc([N-]C(C)=O)cc2[nH]1 | 58.2
[CH2]C(=O)Nc1ccc2nc(OC)[nH]c2c1: [CH2-]C(=O)Nc1ccc2nc(OC)[nH]c2c1 | 43.3
COC1=Nc2ccc(NC(C)=O)cc2[N]1: COc1nc2ccc(NC(C)=O)cc2[n-]1 | 70.4
COc1nc2ccc([O])cc2[nH]1: COc1nc2ccc([O-])cc2[nH]1 | 46.2
COC1=Nc2ccc(O)cc2[N]1: COc1nc2ccc(O)cc2[n-]1 | 62.9
[CH2]C(=O)Oc1ccc2nc(OC)[nH]c2c1: [CH2-]C(=O)Oc1ccc2nc(OC)[nH]c2c1 | 49.8
COC1=Nc2ccc(OC(C)=O)cc2[N]1: COc1nc2ccc(OC(C)=O)cc2[n-]1 | 71.8
COC1=Nc2ccc([N+](=O)[O-])cc2[N]1: COc1nc2ccc([N+](=O)[O-])cc2[n-]1 | 84.6
COC1=Nc2ccccc2[N]1: COc1nc2ccccc2[n-]1 | 67.2
[CH2]S(=O)(=O)c1ccc2nc(Br)[nH]c2c1: [CH2-]S(=O)(=O)c1ccc2nc(Br)[nH]c2c1 | 57.6
CS(=O)(=O)c1ccc2c(c1)[N]C(Br)=N2: CS(=O)(=O)c1ccc2nc(Br)[n-]c2c1 | 95.1